Calculated proton affinities of CSN1CC(N)CC1=O (gas phase, 298.15 K, from a machine-learned potential, ±0.02 eV)

ion formed	atom	proton affinity (eV)
CSN1CC(N)CC1=[OH+]	O	9.480
CSN1CC([NH3+])CC1=O	N	9.241
C[SH+]N1CC(N)CC1=O	S	8.809